# Effects of one substituent, calculated (gas phase, 298.15 K, ±0.02 eV)

## Bond dissociation enthalpy

{"substituent": "dimethylamino", "molecule": "COCC(N)C(=O)NCN(C)C", "product": "COC[CH]N + CN(C)CN[C]=O", "bond_dissociation_enthalpy_ev": 3.594}
{"substituent": "H", "molecule": "CNC(=O)C(N)COC", "product": "CN[C]=O + COC[CH]N", "bond_dissociation_enthalpy_ev": 3.604}
{"substituent": "4-fluorophenyl", "molecule": "COCC(N)C(=O)NCc1ccc(F)cc1", "product": "COC[CH]N + O=[C]NCc1ccc(F)cc1", "bond_dissociation_enthalpy_ev": 3.615}
{"substituent": "4-chlorophenyl", "molecule": "COCC(N)C(=O)NCc1ccc(Cl)cc1", "product": "COC[CH]N + O=[C]NCc1ccc(Cl)cc1", "bond_dissociation_enthalpy_ev": 3.636}
{"substituent": "hydroxymethyl", "molecule": "COCC(N)C(=O)NCCO", "product": "COC[CH]N + O=[C]NCCO", "bond_dissociation_enthalpy_ev": 3.641}
{"substituent": "carboxy", "molecule": "COCC(N)C(=O)NCC(=O)O", "product": "COC[CH]N + O=[C]NCC(=O)O", "bond_dissociation_enthalpy_ev": 3.651}
{"substituent": "dimethylphosphino", "molecule": "COCC(N)C(=O)NCP(C)C", "product": "COC[CH]N + CP(C)CN[C]=O", "bond_dissociation_enthalpy_ev": 3.661}

{"substituent": "propynyl", "molecule": "CC#CCC(=O)C(O)[N+](=O)[O-]", "product": "CC#C[CH]C(=O)C(O)[N+](=O)[O-] + [H]", "bond_dissociation_enthalpy_ev": 3.570}
{"substituent": "phenyl", "molecule": "O=C(Cc1ccccc1)C(O)[N+](=O)[O-]", "product": "O=C([CH]c1ccccc1)C(O)[N+](=O)[O-] + [H]", "bond_dissociation_enthalpy_ev": 3.581}
{"substituent": "cyclopropyl", "molecule": "O=C(CC1CC1)C(O)[N+](=O)[O-]", "product": "O=C([CH]C1CC1)C(O)[N+](=O)[O-] + [H]", "bond_dissociation_enthalpy_ev": 3.730}
{"substituent": "cyano", "molecule": "N#CCC(=O)C(O)[N+](=O)[O-]", "product": "N#C[CH]C(=O)C(O)[N+](=O)[O-] + [H]", "bond_dissociation_enthalpy_ev": 3.890}
{"substituent": "formyl", "molecule": "O=CCC(=O)C(O)[N+](=O)[O-]", "product": "O=C[CH]C(=O)C(O)[N+](=O)[O-] + [H]", "bond_dissociation_enthalpy_ev": 3.954}
{"substituent": "H", "molecule": "CC(=O)C(O)[N+](=O)[O-]", "product": "[CH2]C(=O)C(O)[N+](=O)[O-] + [H]", "bond_dissociation_enthalpy_ev": 4.150}

## Loss of water

{"substituent": "2-thienyl", "molecule": "N#CC(O)(CC1CCC1)c1cccs1", "product": "N#CC(=CC1CCC1)c1cccs1 + O", "reaction_enthalpy_ev": 0.134}
{"substituent": "phenyl", "molecule": "N#CC(O)(CC1CCC1)c1ccccc1", "product": "N#CC(=CC1CCC1)c1ccccc1 + O", "reaction_enthalpy_ev": 0.179}
{"substituent": "4-methylphenyl", "molecule": "Cc1ccc(C(O)(C#N)CC2CCC2)cc1", "product": "Cc1ccc(C(C#N)=CC2CCC2)cc1 + O", "reaction_enthalpy_ev": 0.190}
{"substituent": "H", "molecule": "N#CC(O)CC1CCC1", "product": "N#CC=CC1CCC1 + O", "reaction_enthalpy_ev": 0.207}
{"substituent": "trifluoromethyl", "molecule": "N#CC(O)(CC1CCC1)C(F)(F)F", "product": "N#CC(=CC1CCC1)C(F)(F)F + O", "reaction_enthalpy_ev": 0.264}
{"substituent": "acetoxy", "molecule": "CC(=O)OC(O)(C#N)CC1CCC1", "product": "CC(=O)OC(C#N)=CC1CCC1 + O", "reaction_enthalpy_ev": 0.685}